**Deprotonation enthalpies (computed, gas phase, 298.15 K, ±0.6 kcal/mol)**

COc1ccc2nc(CO)[nH]c2c1

ion formed: atom; deprotonation enthalpy (kcal/mol)
COc1ccc2nc(CO)[n-]c2c1: N; 334.7
COc1ccc2nc(C[O-])[nH]c2c1: O; 355.7

N=C(S)CC(N)=O

N=C([S-])CC(N)=O: S; 325.6
N=C(S)[CH-]C(N)=O: C; 346.5

COc1cccc(NCC(F)(F)F)c1

COc1cccc([N-]CC(F)(F)F)c1: N; 351.9

CC(=O)N(C(=O)CC(=O)O)c1ccc2[nH]cnc2c1C(F)(F)F

CC(=O)N(C(=O)CC(=O)O)c1ccc2[n-]cnc2c1C(F)(F)F: N; 321.7
CC(=O)N(C(=O)CC(=O)[O-])c1ccc2[nH]cnc2c1C(F)(F)F: O; 329.4
CC(=O)N(C(=O)[CH-]C(=O)O)c1ccc2[nH]cnc2c1C(F)(F)F: C; 333.6
[CH2-]C(=O)N(C(=O)CC(=O)O)c1ccc2[nH]cnc2c1C(F)(F)F: C; 340.0

N#CCOCBr

N#C[CH-]OCBr: C; 361.9

O=C(COC(F)(F)F)C1CCCS1

O=C([CH-]OC(F)(F)F)C1CCCS1: C; 349.2
O=C(COC(F)(F)F)[C-]1CCCS1: C; 350.8

CC(=O)Oc1cccc(C=CCC(N)=O)c1

[CH2-]C(=O)Oc1cccc(C=CCC(N)=O)c1: C; 347.4
CC(=O)Oc1cccc(C=C[CH-]C(N)=O)c1: C; 349.0
CC(=O)Oc1cccc(C=CCC([NH-])=O)c1: N; 356.7

O=C(O)C1NC1CF

O=C([O-])C1NC1CF: O; 333.6
O=C(O)[C-]1NC1CF: C; 371.5

CC(CCF)OC(=O)Cc1ccco1

CC(CCF)OC(=O)[CH-]c1ccco1: C; 349.7

CS(=O)(=O)CC=CC(=O)CC(F)(F)F

CS(=O)(=O)[CH-]C=CC(=O)CC(F)(F)F: C; 327.5
CS(=O)(=O)CC=CC(=O)[CH-]C(F)(F)F: C; 332.2
[CH2-]S(=O)(=O)CC=CC(=O)CC(F)(F)F: C; 354.0